Tautomeric equilibria (computed, isolated molecules, 298.15 K, from a machine-learned potential, ±1.5 kJ/mol):

tautomer A	tautomer B	ΔH (A to B) (kJ/mol)	ΔG (A to B) (kJ/mol)
CSC(O)=C1CO1	CSC(=O)C1CO1	-126	-123
N=C(O)C(=O)C1CO1	NC(=O)C(=O)C1CO1	-45	-48
N=C(O)C(O)=C1CO1	NC(=O)C(=O)C1CO1	-115	-116
NC(=O)C(O)=C1CO1	NC(=O)C(=O)C1CO1	-53	-55
OB(O)C(O)=C1CO1	O=C(B(O)O)C1CO1	-41	-40
OC(=C1CO1)C(F)F	O=C(C(F)F)C1CO1	-66	-64
OC(=C(F)F)C1CO1	O=C(C(F)F)C1CO1	-49	-50